## Calculated proton affinities (isolated molecules, 298.15 K, ±1.8 kJ/mol)

### O=CC(=O)CF

{"ion_formed": "O=CC(=[OH+])CF", "atom": "O", "proton_affinity_kj_per_mol": 731}
{"ion_formed": "O=C(C=[OH+])CF", "atom": "O", "proton_affinity_kj_per_mol": 724}

### O=CCB(O)O

{"ion_formed": "OB(O)CC=[OH+]", "atom": "O", "proton_affinity_kj_per_mol": 819}